Computed proton affinities (gas phase, 298.15 K, ±0.02 eV):

C#CC=CC=CN

ion formed	atom	proton affinity (eV)
C#CC=CC=C[NH3+]	N	9.134

C=C(C)C=CC=CN

ion formed	atom	proton affinity (eV)
C=C(C)C=CC=C[NH3+]	N	9.145

CC(C)C=CC=CN

ion formed	atom	proton affinity (eV)
CC(C)C=CC=C[NH3+]	N	9.182

CS(=O)(=O)C=CC=CN

ion formed	atom	proton affinity (eV)
CS(=O)(=[OH+])C=CC=CN	O	9.010
CS(=O)(=O)C=CC=C[NH3+]	N	8.745

CSC=CC=CN

ion formed	atom	proton affinity (eV)
C[SH+]C=CC=CN	S	9.227

NC=CC=CCC(=O)O

ion formed	atom	proton affinity (eV)
[NH3+]C=CC=CCC(=O)O	N	9.549

BrC=CC=CC1CO1

ion formed	atom	proton affinity (eV)
BrC=CC=CC1C[OH+]1	O	8.325